**Geometry, calculated (gas phase, Å, at the energy minimum)**

27
C12H14S
C -0.026 -2.023 0.524
H 0.111 -4.064 1.059
C 2.938 2.889 -0.393
C -1.477 -2.058 0.359
H 2.067 -1.637 -1.131
H 3.023 3.477 0.520
C -4.388 0.498 -0.543
H -1.751 -0.157 -0.530
H -3.793 1.037 -1.277
C 1.795 -0.733 -0.603
C 0.637 -3.134 0.892
S -3.918 -1.241 -0.507
H 1.707 -3.124 1.037
H 2.434 3.507 -1.137
H -5.433 0.534 -0.841
H -1.971 -2.968 0.682
C 2.515 0.439 -0.811
C 2.177 1.617 -0.149
C 0.713 -0.760 0.276
H 3.351 0.436 -1.498
C -2.211 -1.078 -0.192
C 0.372 0.421 0.941
H -4.278 0.954 0.437
H 0.825 2.485 1.273
H -0.455 0.416 1.639
C 1.096 1.586 0.734
H 3.941 2.681 -0.760

Structure: C=C(/C=C/SC)c1ccc(C)cc1

17
C6H7NO3
H -0.862 -0.051 -2.918
H 1.100 -1.894 0.194
C -0.202 0.195 -2.090
C -0.598 1.471 -1.504
O 1.614 0.095 -0.065
H -0.823 -1.473 1.665
O 0.618 -0.117 2.448
H -0.093 1.538 1.298
O -1.071 -1.848 -1.211
H -1.281 0.845 2.521
H 1.952 0.311 0.813
N -0.938 2.463 -1.018
C -0.291 -0.941 -1.072
C 0.644 -0.901 0.123
C -0.432 0.687 1.870
H 0.826 0.282 -2.441
C -0.161 -0.663 1.387

Structure: N#CCC(=O)[C@@H](O)[C@@H]1CO1

17
C6H7NO3
C 0.051 1.963 1.460
C -0.600 -0.662 -2.416
N -0.283 2.925 0.912
C 0.896 -0.329 1.101
H -1.429 0.564 -0.206
O 2.010 -0.787 1.092
O -1.418 -0.250 0.316
C 0.335 -0.642 -1.299
H 1.377 -0.887 -1.462
H 1.333 0.931 2.761
H -0.236 -0.906 -3.404
C 0.481 0.733 2.116
C -0.161 -0.836 0.118
H -0.254 -1.906 0.316
O -0.103 0.582 -1.889
H -1.648 -0.845 -2.221
H -0.353 0.353 2.707

Structure: N#CCC(=O)[C@@H](O)[C@H]1CO1

26
C7H16NPS
C 0.856 -0.307 0.056
P 1.780 -0.673 -1.443
H 1.709 1.654 -2.142
H 3.704 -0.851 0.082
H 4.038 -1.577 -1.502
C -0.781 0.187 2.380
H 0.158 -0.230 2.740
H 2.959 1.420 -0.904
H -3.289 2.198 -1.273
H 3.030 -2.439 -0.336
S -3.510 0.932 0.705
H -1.744 1.427 -0.871
H 1.336 0.232 0.867
C -0.425 -0.715 0.162
H -1.519 0.133 3.177
H -3.053 0.477 -1.618
H -0.624 1.239 2.124
C 3.284 -1.454 -0.725
C -2.820 1.281 -0.923
H 3.247 0.903 -2.577
N -1.250 -0.582 1.251
H -2.875 -1.338 0.232
C 2.495 0.986 -1.792
H -3.153 -1.022 1.952
C -2.670 -0.648 1.050
H -0.883 -1.235 -0.673

Structure: CSCN(C)/C=C/P(C)C

26
C7H16NPS
H 0.701 -1.426 -3.414
C -0.604 -1.891 0.789
C 0.905 -1.089 2.543
H -0.707 -2.714 1.494
H 1.917 0.355 0.782
C -1.317 1.560 -2.342
C 0.662 0.312 -0.877
H 0.974 -2.103 2.936
H -0.492 2.203 -2.656
H 0.907 0.312 -3.709
S -0.305 -0.264 3.627
H 0.871 1.791 3.164
H -0.494 -2.288 -0.217
H -0.831 2.035 3.587
H -2.050 1.507 -3.147
H -0.528 -0.538 -4.322
C -0.142 1.422 3.013
C 0.179 -0.473 -3.494
H -1.514 -1.288 0.817
H 1.871 -0.600 2.663
H 1.308 1.089 -1.279
C 1.051 -0.128 0.342
H -1.798 2.002 -1.471
N 0.573 -1.130 1.146
P -0.735 -0.136 -1.933
H -0.404 1.481 1.959

Structure: CSCN(C)/C=C\P(C)C